Tautomeric equilibria, computed (gas phase, 298.15 K, machine-learned potential, ±3 kJ/mol)

tautomer A: tautomer B | ΔH (A to B) (kJ/mol) | ΔG (A to B) (kJ/mol) | B at equilibrium (%)
O=C(O)C1CCCCC1[N+](=O)[O-]: O=[N+]([O-])C1CCCCC1=C(O)O | 92 | 94 | <1
O=C(O)C1CCCCC1[N+](=O)[O-]: O=C(O)C1CCCCC1=[N+]([O-])O | 56 | 55 | <1
O=C(O)C1CCCCC1[N+](=O)[O-]: [O-][N+](O)=C1CCCCC1=C(O)O | 102 | 105 | <1
C=Cc1cccc(NC(=O)CC(N)=O)c1: C=Cc1cccc(N=C(O)C=C(N)O)c1 | 85 | 89 | <1
C=Cc1cccc(NC(=O)CC(N)=O)c1: C=Cc1cccc(NC(O)=CC(N)=O)c1 | 38 | 41 | <1
C=Cc1cccc(NC(=O)CC(N)=O)c1: C=Cc1cccc(NC(=O)C=C(N)O)c1 | 37 | 40 | <1
C=Cc1cccc(NC(=O)CC(N)=O)c1: C=Cc1cccc(N=C(O)CC(=N)O)c1 | 104 | 107 | <1
COc1ccc(NC(=O)NC2CO2)cc1: COc1ccc(N=C(O)NC2CO2)cc1 | 54 | 54 | <1
COc1ccc(NC(=O)NC2CO2)cc1: COc1ccc(NC(O)=NC2CO2)cc1 | 42 | 44 | <1